**Loss of hydrogen from the alcohol by substituent, computed (isolated molecules, 298.15 K, from a machine-learned potential, ±0.02 eV)**

substituent	molecule	product	reaction enthalpy (eV)
methylsulfonyl	C=CC(O)CS(C)(=O)=O	C=CC(=O)CS(C)(=O)=O + [H][H]	0.682
H	C=CC(C)O	C=CC(C)=O + [H][H]	0.551
phenyl	C=CC(O)Cc1ccccc1	C=CC(=O)Cc1ccccc1 + [H][H]	0.622
fluoromethyl	C=CC(O)CCF	C=CC(=O)CCF + [H][H]	0.603
methoxy	C=CC(O)COC	C=CC(=O)COC + [H][H]	0.706
methyl	C=CC(O)CC	C=CC(=O)CC + [H][H]	0.550
ethynyl	C#CCC(O)C=C	C#CCC(=O)C=C + [H][H]	0.672